Isomers (calculated, isolated molecules, 298.15 K, from a machine-learned potential, ±0.2 kcal/mol):

C8H14ClF3N2O:

isomer	relative enthalpy (kcal/mol)
C[C@H](O)C[C@H]1C[C@](N)(C(F)(F)F)[C@H](Cl)N1	3.3
C[C@H](O)C[C@H]1C[C@@](N)(C(F)(F)F)[C@@H](Cl)N1	1.9
C[C@H](O)C[C@@H]1C[C@](N)(C(F)(F)F)[C@@H](Cl)N1	0.6
C[C@H](O)C[C@H]1C[C@](N)(C(F)(F)F)[C@@H](Cl)N1	0.0

C9H16NO2P:

isomer	relative enthalpy (kcal/mol)
C=CO[C@H](/C=C\P(C)C)NC(C)=O	0.4
C=CO[C@H](/C=C/P(C)C)NC(C)=O	0.0

C10H13NO:

isomer	relative enthalpy (kcal/mol)
CC#C[C@H]1NC(=O)[C@H]1C1CCC1	0.2
CC#C[C@H]1NC(=O)[C@@H]1C1CCC1	0.0